# Computed isomers (isolated molecules, 298.15 K)

## C7H13NO4S (±0.02 eV)

isomer: enthalpy above the lowest of these (eV)
- CS(=O)(=O)C1CCN(C(=O)O)CC1: 0.000
- CC(=O)OCNS(=O)(=O)CC1CC1: 1.371
- C[C@H]1CC[C@@]([N+](=O)[O-])(S(C)(=O)=O)C1: 3.494

## C11H11NO3 (±0.011 eV)

- O=C(O)/C=N/C(=O)CCc1ccccc1: 0.000
- O=C(O)/C=N\C(=O)CCc1ccccc1: 0.056

## C6H7FO2 (±0.018 eV)

- C=C[C@H](O)/C=C/C(=O)F: 0.000
- O=C(O)C=C=CCCF: 0.256
- C#CCC(=O)C[C@H](O)F: 0.748
- CC#CCC(=O)[C@H](O)F: 0.778
- C#C[C@H](O)C(=O)CCF: 1.285

## C15H15BO2 (±0.012 eV)

- OB(O)c1cccc(/C=C\Cc2ccccc2)c1: 0.000
- OB(O)c1cccc(/C=C/Cc2ccccc2)c1: 0.009